## Bond lengths and angles, calculated (gas phase, atoms numbered as in the SMILES, hydrogens last)

### CO/N=C\C=C/C(F)(F)F

bond,length (Å)
C1-O2,1.422
O2-N3,1.385
N3=C4,1.286
C4-C5,1.455
C5=C6,1.338
C6-C7,1.498
C7-F8,1.340
C7-F9,1.335
C7-F10,1.340

angle,value (degrees)
C1-O2-N3,108.2
O2-N3-C4,112.5
N3-C4-C5,125.6
C4-C5-C6,124.5
C5-C6-C7,124.0
C6-C7-F8,112.4
C6-C7-F9,110.6
C6-C7-F10,112.4
F8-C7-F9,107.3
F8-C7-F10,106.6
F9-C7-F10,107.3

### O/N=C/[C@H]1CCC[C@H]2O[C@H](Nc3cc4c(O)onc4cn3)N[C@H]2N1

bond,length (Å)
O1-N2,1.404
N2=C3,1.271
C3-C4,1.501
C4-C5,1.540
C5-C6,1.527
C6-C7,1.531
C7-C8,1.511
C8-O9,1.426
O9-C10,1.414
C10-N11,1.439
N11-C12,1.384
C12:C13,1.371
C13:C14,1.421
C14:C15,1.369
C15-O16,1.331
C15:O17,1.332
O17:N18,1.408
N18:C19,1.324
C19:C20,1.430
C20:N21,1.298
C10-N22,1.447
N22-C23,1.465
C23-N24,1.444
N24-C4,1.450
C23-C8,1.538
N21:C12,1.386
C19:C14,1.418

angle,value (degrees)
O1-N2-C3,110.5
N2-C3-C4,120.5
C3-C4-C5,107.4
C3-C4-N24,111.0
C5-C4-N24,116.5
C4-C5-C6,115.5
C5-C6-C7,113.0
C6-C7-C8,113.3
C7-C8-O9,109.3
C7-C8-C23,116.2
O9-C8-C23,102.8
C8-O9-C10,104.7
O9-C10-N11,110.9
O9-C10-N22,106.8

### O/N=C/[C@H]1CCC[C@H]2O[C@@H](Nc3cc4c(O)onc4cn3)N[C@H]2N1

bond,length (Å)
O1-N2,1.396
N2=C3,1.272
C3-C4,1.509
C4-C5,1.539
C5-C6,1.527
C6-C7,1.525
C7-C8,1.514
C8-O9,1.425
O9-C10,1.417
C10-N11,1.432
N11-C12,1.396
C12:C13,1.368
C13:C14,1.420
C14:C15,1.373
C15-O16,1.328
C15:O17,1.342
O17:N18,1.391
N18:C19,1.325
C19:C20,1.430
C20:N21,1.301
C10-N22,1.471
N22-C23,1.450
C23-N24,1.453
N24-C4,1.456
C23-C8,1.533
N21:C12,1.385
C19:C14,1.416

angle,value (degrees)
O1-N2-C3,111.8
N2-C3-C4,120.2
C3-C4-C5,112.2
C3-C4-N24,105.1
C5-C4-N24,117.1
C4-C5-C6,115.5
C5-C6-C7,115.8
C6-C7-C8,114.7
C7-C8-O9,110.3
C7-C8-C23,118.6
O9-C8-C23,102.6
C8-O9-C10,105.0
O9-C10-N11,111.2
O9-C10-N22,105.2